# Geometry and vibrations, calculated (gas phase, Å, at the energy minimum)

## CC(=O)C/C=C\[C@H](C=O)C(N)=O, C8H11NO3

23
CC(=O)C/C=C\[C@H](C=O)C(N)=O
H 2.265 -0.319 -2.986
H -0.148 1.211 0.183
H -0.574 -0.876 2.417
N -2.637 0.591 0.077
C -0.115 -0.462 1.526
C 1.408 -0.991 -2.965
O -0.568 -0.670 -1.685
H 1.813 0.255 -0.322
C 0.098 1.905 2.170
C -0.516 0.945 1.171
H 1.797 -2.010 -3.002
H -3.638 0.525 0.074
C 0.637 -0.813 -1.688
H -0.348 1.905 3.174
H 0.765 -0.814 -3.821
H 0.933 -2.218 1.173
C 0.742 -1.210 0.829
H 2.359 -1.382 -0.562
C 1.464 -0.780 -0.412
C -2.041 1.036 1.204
H -2.095 0.104 -0.620
O -2.641 1.463 2.174
O 1.039 2.607 1.889

Harmonic vibrations (cm^-1): 32, 35, 60, 70, 109, 120, 144, 177, 223, 254, 270, 377, 410, 449, 458, 465, 495, 568, 624, 637, 653, 728, 759, 832, 870, 905, 960, 996, 1005, 1021, 1060, 1088, 1118, 1143, 1199, 1216, 1250, 1256, 1285, 1360, 1392, 1400, 1413, 1424, 1471, 1473, 1486, 1643, 1700, 1761, 1770, 1774, 3005, 3027, 3044, 3094, 3111, 3115, 3158, 3168, 3180, 3543, 3701
Zero-point energy: 482 kJ/mol
Entropy at 298.15 K (vibrations below 60 cm^-1 counted as 60): 482.1 J/(mol K)
Rotational constants (GHz): 1.340, 0.603, 0.496

## CC(=O)OCSSCOC(C)=O, C6H10O4S2

22
CC(=O)OCSSCOC(C)=O
C -1.740 3.193 -1.716
H -0.200 0.236 1.364
H 2.946 -2.976 1.720
S -1.753 -0.835 -0.133
C -0.733 2.251 -1.136
C -0.843 -0.638 1.421
H -2.612 2.626 -2.037
C 0.561 0.350 -1.644
O -0.331 2.262 -0.003
H -1.324 3.686 -2.592
C 1.871 -3.060 1.820
H 1.302 0.193 -2.425
C 1.240 -1.732 1.538
O 1.816 -0.742 1.175
H -1.610 -0.507 2.181
H 1.605 -3.391 2.821
H 1.483 -3.791 1.113
H 1.037 0.621 -0.706
O -0.317 1.372 -2.081
H -2.024 3.924 -0.968
S -0.278 -1.246 -1.468
O -0.098 -1.796 1.757

Harmonic vibrations (cm^-1): 38, 47, 49, 71, 78, 94, 107, 116, 131, 163, 223, 327, 328, 357, 358, 479, 480, 528, 593, 594, 638, 642, 725, 729, 847, 847, 971, 972, 1014, 1018, 1067, 1068, 1077, 1079, 1240, 1245, 1287, 1294, 1347, 1354, 1409, 1410, 1469, 1479, 1480, 1482, 1487, 1487, 1805, 1807, 3067, 3067, 3085, 3087, 3143, 3143, 3164, 3165, 3184, 3184
Zero-point energy: 432 kJ/mol
Entropy at 298.15 K (vibrations below 60 cm^-1 counted as 60): 508.0 J/(mol K)
Rotational constants (GHz): 1.255, 0.442, 0.433

## [SiH3]/C=C/C=N\C1CCC1, C7H13NSi

22
[SiH3]/C=C/C=N\C1CCC1
C 0.927 2.461 -1.118
Si 1.939 2.377 -2.671
H 1.191 2.953 -3.806
H -0.523 2.477 1.091
C -0.343 -0.850 1.177
H -2.195 -1.075 0.070
H -0.806 -1.545 -0.935
C -1.202 -1.523 0.079
H -2.089 -3.402 0.970
C -0.818 -1.945 2.148
C -0.247 1.465 0.796
N -0.667 0.514 1.537
H 0.598 3.424 -0.733
H -0.350 -3.464 0.633
H 0.853 0.383 -0.766
C 0.560 1.369 -0.424
H 3.195 3.136 -2.515
H 2.246 0.961 -2.948
H 0.722 -0.969 0.959
C -1.176 -2.816 0.922
H -1.713 -1.600 2.664
H -0.104 -2.331 2.871

Harmonic vibrations (cm^-1): 30, 76, 85, 118, 156, 164, 214, 303, 320, 400, 511, 564, 622, 653, 692, 770, 788, 817, 826, 914, 935, 945, 950, 956, 959, 972, 975, 1020, 1060, 1102, 1122, 1156, 1202, 1238, 1246, 1255, 1259, 1275, 1285, 1329, 1372, 1405, 1480, 1492, 1517, 1618, 1671, 2252, 2253, 2258, 3027, 3061, 3071, 3074, 3096, 3116, 3118, 3129, 3142, 3168
Zero-point energy: 476 kJ/mol
Entropy at 298.15 K (vibrations below 60 cm^-1 counted as 60): 426.4 J/(mol K)
Rotational constants (GHz): 3.307, 0.518, 0.469

## CCOC(=O)NCS, C4H9NO2S

17
CCOC(=O)NCS
O -0.881 -0.748 -0.000
H -1.923 0.889 0.703
H 2.832 -0.626 -2.138
S 1.639 1.200 -3.046
C -1.375 -0.388 2.355
H 2.633 0.652 -0.932
C 2.128 0.075 -1.699
H 0.663 -1.437 -1.591
C 0.197 0.009 -0.267
C -1.817 -0.169 0.927
H -2.752 -0.681 0.715
N 1.056 -0.660 -1.089
H -0.442 0.135 2.548
H -1.239 -1.449 2.555
O 0.394 1.121 0.168
H 1.021 2.076 -2.245
H -2.133 -0.002 3.036

Harmonic vibrations (cm^-1): 52, 62, 101, 115, 201, 250, 303, 349, 370, 415, 521, 543, 674, 705, 784, 796, 822, 894, 952, 1063, 1076, 1126, 1173, 1210, 1259, 1309, 1338, 1344, 1403, 1428, 1466, 1495, 1501, 1514, 1544, 1783, 2705, 3050, 3087, 3105, 3127, 3134, 3154, 3171, 3636
Zero-point energy: 360 kJ/mol
Entropy at 298.15 K (vibrations below 60 cm^-1 counted as 60): 405.3 J/(mol K)
Rotational constants (GHz): 4.953, 0.742, 0.726

## CSC[C@H](O)CC=O, C5H10O2S

18
CSC[C@H](O)CC=O
S -0.303 -1.105 1.934
H -0.206 0.407 3.741
H -1.640 0.722 2.751
C 1.791 0.294 -1.981
H -0.056 1.029 -0.083
H -1.244 -1.777 -0.119
H -0.038 1.290 2.219
O -1.150 0.356 -1.697
C 0.992 -0.565 -1.048
O 1.421 1.369 -2.397
H 1.622 -0.825 -0.192
C -0.577 0.491 2.723
C -0.300 0.091 -0.594
H -2.077 -0.359 0.508
H 0.774 -1.503 -1.569
H -0.684 0.995 -2.247
C -1.094 -0.801 0.344
H 2.769 -0.109 -2.295

Harmonic vibrations (cm^-1): 47, 69, 109, 155, 171, 188, 212, 294, 370, 400, 446, 530, 671, 728, 773, 800, 815, 916, 965, 976, 990, 1062, 1091, 1114, 1191, 1250, 1263, 1313, 1335, 1361, 1395, 1421, 1436, 1454, 1470, 1478, 1492, 1766, 2949, 3016, 3026, 3046, 3057, 3072, 3114, 3134, 3147, 3789
Zero-point energy: 388 kJ/mol
Entropy at 298.15 K (vibrations below 60 cm^-1 counted as 60): 411.4 J/(mol K)
Rotational constants (GHz): 3.134, 0.848, 0.801